Heats of reaction, computed (isolated molecules, 298.15 K, ±3 kJ/mol)

reaction	ΔH (kJ/mol)
CN(C)c1nc(C#N)co1 + water (O) = CN(C)c1nc(C(N)=O)co1	-95.2
CNCC(=O)Nc1nn(C(C)(C)C)cc1C + chlorine (ClCl) = Cc1cn(C(C)(C)C)nc1NC(=O)CNCCl + hydrogen chloride (Cl)	-135.2